Computed reaction enthalpies from bond strengths (isolated molecules, 298.15 K, bond dissociation enthalpies in kJ/mol, ±2 kJ/mol):

C=C(C)c1nnon1 + ammonia (N) → methylamine (CN) + C=Cc1nnon1; broken C-C in C=C(C)c1nnon1 437.5, N-H in ammonia (N) 448.6; formed C-N in methylamine (CN) 352.4, C-H in C=Cc1nnon1 471.4; ΔH 886.1 - 823.8 = 62.3 kJ/mol